# Interaction energies (computed, gas phase, molecules kept rigid in the shapes that they have in contact, zero with the same shapes far apart, machine-learned potential, ±0.4 kJ/mol)

## C=CC[S@@](C)=O and methanethiol (CS), S···S

distance (Å): energy (kJ/mol)
3.29: -12.3
3.49: -21.4
3.69: -23.5
3.89: -22.3
4.09: -19.8
4.39: -15.6
4.69: -12.0
5.19: -7.6
5.69: -4.9
6.69: -2.3
7.69: -1.3
9.69: -0.5

## NCC[C@@H](N)O and hydrogen chloride (Cl), N···H

1.26: -18.3
1.46: -45.9
1.66: -51.7
1.86: -48.5
2.06: -42.2
2.36: -31.9
2.66: -23.3
3.16: -13.6
3.66: -8.1
4.66: -3.4
5.66: -1.6
7.66: -0.5

## O=C=C(Cl)CBr and benzene (c1ccccc1), Br···C

3.44: -15.1
3.64: -22.9
3.84: -24.7
4.04: -23.5
4.24: -21.0
4.54: -16.8
4.84: -13.0
5.34: -8.3
5.84: -5.3
6.84: -2.4
7.84: -1.1
9.84: -0.3

## C=C[N+](=O)[O-] and benzene (c1ccccc1), N···C

2.77: -7.6
2.97: -16.6
3.17: -18.7
3.37: -17.7
3.57: -15.5
3.87: -11.9
4.17: -8.8
4.67: -5.4
5.17: -3.4
6.17: -1.6
7.17: -0.8
9.17: -0.3

## CSCO[SiH2]N and bromomethane (CBr), S···Br

3.60: -12.0
3.80: -18.3
4.00: -19.9
4.20: -18.9
4.40: -16.9
4.70: -13.5
5.00: -10.4
5.50: -6.6
6.00: -4.3
7.00: -2.0
8.00: -1.0
10.00: -0.4

## BrC1=CCCC1 and toluene (Cc1ccccc1), Br···C

3.31: -12.9
3.51: -20.0
3.71: -21.7
3.91: -20.6
4.11: -18.5
4.41: -14.7
4.71: -11.2
5.21: -7.0
5.71: -4.4
6.71: -1.8
7.71: -0.9
9.71: -0.3